Computed heats of reaction (isolated molecules, 298.15 K, ±0.7 kcal/mol):

| reaction | heat of reaction (kcal/mol) | Gibbs energy of reaction (kcal/mol) |
| --- | --- | --- |
| O=CCNc1cccc(Br)c1 + ClCl = O=CCNc1cccc(Br)c1Cl + Cl | -27.8 | -26.9 |
| O=CCNc1cccc(Br)c1 + OO = O=C(O)CNc1cccc(Br)c1 + O | -87.9 | -86.6 |
| O=CCNc1cccc(Br)c1 + NO = ON=CCNc1cccc(Br)c1 + O | -11.3 | -9.5 |
| O=CCNc1cccc(Br)c1 + CN = CN=CCNc1cccc(Br)c1 + O | -6.0 | -4.5 |
| O=CCNc1cccc(Br)c1 + ClCl = O=CCNc1ccc(Cl)c(Br)c1 + Cl | -26.9 | -26.3 |
| O=CCNc1cccc(Br)c1 + O = OC(O)CNc1cccc(Br)c1 | -8.5 | 3.3 |
| O=CCNc1cccc(Br)c1 + [H][H] = OCCNc1cccc(Br)c1 | -17.5 | -8.9 |
| O=CCNc1cccc(Br)c1 + C = C=O + CCNc1cccc(Br)c1 | 10.4 | 9.0 |